# Bond dissociation enthalpies (computed, gas phase, 298.15 K, machine-learned potential, ±2 kJ/mol)

## [O-][N+]#COc1ccccc1

bond: radicals formed; bond dissociation enthalpy (kJ/mol)
C-O: [O]C#[N+][O-] + [c]1ccccc1 (phenyl radical); 204
C-O: [C]#[N+][O-] + [O]c1ccccc1 (phenoxy radical); 228
C-H: [O-][N+]#COc1[c]cccc1 + [H] (hydrogen atom); 472
C-H: [O-][N+]#COc1c[c]ccc1 + [H] (hydrogen atom); 474
C-H: [O-][N+]#COc1cc[c]cc1 + [H] (hydrogen atom); 477

## CCCNS(=O)(=O)CCl

C-S: CCCN[S](=O)=O + [CH2]Cl; 287
N-S: CCC[NH] + O=[S](=O)CCl; 323
C-Cl: [CH2]S(=O)(=O)NCCC + [Cl] (chlorine atom); 346
C-C: [CH2]C (ethyl radical) + [CH2]NS(=O)(=O)CCl; 356
C-C: [CH3] (methyl radical) + [CH2]CNS(=O)(=O)CCl; 378
C-N: [CH2]CC + [NH]S(=O)(=O)CCl; 383
C-H: CC[CH]NS(=O)(=O)CCl + [H] (hydrogen atom); 396
C-H: CCCNS(=O)(=O)[CH]Cl + [H] (hydrogen atom); 410
C-H: C[CH]CNS(=O)(=O)CCl + [H] (hydrogen atom); 416
C-H: [CH2]CCNS(=O)(=O)CCl + [H] (hydrogen atom); 425
N-H: CCC[N]S(=O)(=O)CCl + [H] (hydrogen atom); 425